## Conformers (calculated, isolated molecules, atoms numbered as in the SMILES, hydrogens last, from a machine-learned potential, ±0.4 kJ/mol)

### O=C(N[C@@H]1CCCc2nnccc21)OC[C@H](Cl)C1CNCCNC1

| conformer | shape | energy above the lowest (kJ/mol) |
| --- | --- | --- |
| 1 | O1-C2-N3-C4 -1°; C2-N3-C4-C5 -108°; O1-C2-O14-C15 -5°; C2-O14-C15-C16 -76°; O14-C15-C16-Cl17 -59° | 0.0 |
| 2 | O1-C2-N3-C4 0°; C2-N3-C4-C5 -81°; O1-C2-O14-C15 -1°; C2-O14-C15-C16 -78°; O14-C15-C16-Cl17 -73° | 0.5 |
| 3 | O1-C2-N3-C4 -1°; C2-N3-C4-C5 -106°; O1-C2-O14-C15 -2°; C2-O14-C15-C16 -77°; O14-C15-C16-Cl17 -64° | 4.8 |
| 4 | O1-C2-N3-C4 -173°; C2-N3-C4-C5 66°; O1-C2-O14-C15 -2°; C2-O14-C15-C16 176°; O14-C15-C16-Cl17 -68° | 9.9 |
| 5 | O1-C2-N3-C4 -9°; C2-N3-C4-C5 -94°; O1-C2-O14-C15 1°; C2-O14-C15-C16 176°; O14-C15-C16-Cl17 -68° | 16.4 |

### O=Cc1ccnc(C=O)n1

| conformer | shape | energy above the lowest (kJ/mol) |
| --- | --- | --- |
| 1 | O1-C2-C3-C4 0°; N6-C7-C8-O9 -179° | 0.0 |
| 2 | O1-C2-C3-C4 180°; N6-C7-C8-O9 0° | 18.1 |
| 3 | O1-C2-C3-C4 -179°; N6-C7-C8-O9 179° | 21.2 |

### C[C@@H]1CCCC[C@@]1(C)C(C)(C)C

| conformer | shape | energy above the lowest (kJ/mol) |
| --- | --- | --- |
| 1 | C6-C7-C9-C10 -158°; C1 on C2 equatorial; C8 on C7 axial; C9 on C7 equatorial | 0.0 |
| 2 | C6-C7-C9-C10 -159°; C1 on C2 axial; C8 on C7 equatorial; C9 on C7 axial | 16.0 |
| 3 | C6-C7-C9-C10 164°; C1 on C2 axial; C8 on C7 equatorial; C9 on C7 axial | 20.7 |

### NC[C@@H](Cl)CCc1ccccc1

| conformer | shape | energy above the lowest (kJ/mol) |
| --- | --- | --- |
| 1 | H13-N1-C2-C3 -58°; N1-C2-C3-Cl4 60°; C2-C3-C5-C6 175°; C3-C5-C6-C7 -59°; C5-C6-C7-C8 102° | 0.0 |
| 2 | H13-N1-C2-C3 -175°; N1-C2-C3-Cl4 -66°; C2-C3-C5-C6 174°; C3-C5-C6-C7 -60°; C5-C6-C7-C8 -74° | 2.1 |
| 3 | H13-N1-C2-C3 60°; N1-C2-C3-Cl4 61°; C2-C3-C5-C6 175°; C3-C5-C6-C7 -177°; C5-C6-C7-C8 92° | 4.4 |
| 4 | H13-N1-C2-C3 62°; N1-C2-C3-Cl4 171°; C2-C3-C5-C6 176°; C3-C5-C6-C7 -60°; C5-C6-C7-C8 -75° | 4.4 |
| 5 | H13-N1-C2-C3 -75°; N1-C2-C3-Cl4 173°; C2-C3-C5-C6 174°; C3-C5-C6-C7 -57°; C5-C6-C7-C8 -73° | 4.5 |

### Br[C@@H]1C[N@@]1Cc1ccccc1

| conformer | shape | energy above the lowest (kJ/mol) |
| --- | --- | --- |
| 1 | C3-N4-C5-C6 152°; N4-C5-C6-C7 38° | 0.0 |
| 2 | C3-N4-C5-C6 -85°; N4-C5-C6-C7 129° | 0.4 |

### CN(C)[C@@H](NCN)C(=O)O

| conformer | shape | energy above the lowest (kJ/mol) |
| --- | --- | --- |
| 1 | C1-N2-C4-N5 160°; N2-C4-N5-C6 -62°; C4-N5-C6-N7 82°; N5-C6-N7-H21 170°; N2-C4-C8-O9 26°; hydrogen bond O10-H···N5 1.95 Å | 0.0 |
| 2 | C1-N2-C4-N5 170°; N2-C4-N5-C6 -166°; C4-N5-C6-N7 -82°; N5-C6-N7-H21 -160°; N2-C4-C8-O9 149°; hydrogen bond N7-H···O9 2.25 Å; hydrogen bond O10-H···N2 2.01 Å | 3.5 |
| 3 | C1-N2-C4-N5 71°; N2-C4-N5-C6 -162°; C4-N5-C6-N7 178°; N5-C6-N7-H21 -49°; N2-C4-C8-O9 -100° | 5.1 |
| 4 | C1-N2-C4-N5 -65°; N2-C4-N5-C6 -52°; C4-N5-C6-N7 -176°; N5-C6-N7-H21 67°; N2-C4-C8-O9 84° | 7.2 |
| 5 | C1-N2-C4-N5 -176°; N2-C4-N5-C6 -165°; C4-N5-C6-N7 -72°; N5-C6-N7-H21 -156°; N2-C4-C8-O9 128° | 8.0 |